Isomers, computed (gas phase, 298.15 K)

**C14H24N2O4S2 (±4 kJ/mol)**

isomer,relative enthalpy (kJ/mol)
COC(=O)[C@@H]1CC[C@@H](S(=O)(=O)N[C@H]2NC[C@H]3SCC[C@@H]23)CC1,0.0
O=S(=O)(N[C@]12CCCO[C@H]1CC[C@@H]1[C@@H](S)N[C@@H]12)[C@@H]1CC[C@H]1O,212.8
CC(C)[C@H](S)N(c1cccc(O)c1CCO)[C@H](C)S(N)(=O)=O,75.4
CNc1c[nH]cc1S(=O)(=O)[C@H]1CCS[C@](C)(O)[C@]1(C)CCO,107.7

**C12H15N3O3 (±3 kJ/mol)**

isomer,relative enthalpy (kJ/mol)
C=Cc1cc([N+](=O)[O-])cnc1OC[C@H]1CCCN1,504.7
CC(=O)NCC(=O)Nc1cccc(NC(C)=O)c1,0.0
C=C(Nc1cnc2c(c1)C[C@H](CCO)C2)[N+](=O)[O-],482.2
COc1c(CCO)ccc([C@H](N)C(N)=O)c1C#N,172.8
CC(C)Oc1ccc(O)c([C@H](C)c2nnon2)c1,405.2
CC(=O)NCN(C)/C=C/c1ccc([N+](=O)[O-])cc1,419.2
CC(=O)N[C@H]1C[C@@H](OC(=O)c2cccnc2)CN1,100.8
C=CC[C@H](N)C(=O)NCc1ccc([N+](=O)[O-])cc1,414.2

**C18H34S3Si (±1.3 kJ/mol)**

isomer,relative enthalpy (kJ/mol)
CC(C)(C1CSCSC1)[C@H](S[C@@H]1CC[C@H]2C[C@H]2C1)[Si](C)(C)C,6.1
CC(C)(C1CSCSC1)[C@H](S[C@H]1CC[C@@H]2C[C@@H]2C1)[Si](C)(C)C,10.8
CC(C)(C1CSCSC1)[C@H](S[C@H]1CC[C@H]2C[C@H]2C1)[Si](C)(C)C,0.0

**C14H17N9O (±1.4 kJ/mol)**

isomer,relative enthalpy (kJ/mol)
C[C@H](c1ccncn1)c1cc[nH]c1/N=C/[C@H](CN)Nc1nnno1,4.2
C[C@H](c1ccncn1)c1cc[nH]c1/N=C\[C@H](CN)Nc1nnno1,13.7
C[C@H](c1ccncn1)c1cc[nH]c1/N=C/[C@@H](CN)Nc1nnno1,0.0
C[C@H](c1ccncn1)c1cc[nH]c1/N=C\[C@@H](CN)Nc1nnno1,29.7

**C14H13F3O (±1.2 kJ/mol)**

isomer,relative enthalpy (kJ/mol)
O=C[C@H](/C=C\c1ccc(C(F)(F)F)cc1)C1CC1,8.5
O=C[C@H](/C=C/c1ccc(C(F)(F)F)cc1)C1CC1,0.0

**C12H19N3O (±1.1 kJ/mol)**

isomer,relative enthalpy (kJ/mol)
CO/C(CN(C)C)=N/Cc1ccc(N)cc1,0.0
CO/C(CN(C)C)=N\Cc1ccc(N)cc1,14.1

**C10H16OSSi (±1 kJ/mol)**

isomer,relative enthalpy (kJ/mol)
C[Si](C)(C)[C@H](O)/C=C/c1cccs1,0.0
C[Si](C)(C)[C@H](O)/C=C\c1cccs1,7.2

**C10H10O3 (±2 kJ/mol)**

isomer,relative enthalpy (kJ/mol)
c1ccc(O[C@H]2O[C@@H]2[C@@H]2CO2)cc1,325.5
O=C(O)/C=C(\O)Cc1ccccc1,0.0
CC(=O)O[C@H]1C=C(c2ccco2)C1,219.8
C=Cc1cc(O)cc(C(=O)OC)c1,84.6
CC(=O)C(=O)OCc1ccccc1,73.4
C=CCC(=O)C(=O)Cc1ccco1,222.7